Enthalpies of isomers, calculated (gas phase, 298.15 K)

C4H8BNO4 (±0.8 kJ/mol)

isomer,ΔH relative to the lowest isomer listed (kJ/mol)
COC(=O)[C@@H]1C[N@]1B(O)O,0
COC(=O)[C@@H]1C[N@@]1B(O)O,8

C10H19BF3NO7S (±1.4 kJ/mol)

isomer,ΔH relative to the lowest isomer listed (kJ/mol)
CC(C)(CS(=O)(=O)[C@@H](OC(F)(F)F)B(O)O)[C@@H]1[C@H](O)C[C@H]1NO,0
CC(C)(CS(=O)(=O)[C@@H](OC(F)(F)F)B(O)O)[C@@H]1[C@@H](O)C[C@H]1NO,0
CC(C)(CS(=O)(=O)[C@@H](OC(F)(F)F)B(O)O)[C@@H]1[C@@H](NO)C[C@@H]1O,3
CC(C)(CS(=O)(=O)[C@@H](OC(F)(F)F)B(O)O)[C@@H]1[C@H](O)C[C@@H]1NO,24

C11H14N3O2P (±1.1 kJ/mol)

isomer,ΔH relative to the lowest isomer listed (kJ/mol)
CP(C)c1[nH]cc2cccc(NO/C=N/O)c12,7
CP(C)c1[nH]cc2cccc(NO/C=N\O)c12,0

C11H12N2O6 (±3 kJ/mol)

isomer,ΔH relative to the lowest isomer listed (kJ/mol)
COC(=O)COC(=O)c1c(C(=O)OC)cnnc1C,11
COC(=O)[C@@H](C(C)=O)[C@@H](Oc1cccnn1)C(=O)O,0
C[C@@](C#Cc1cc(CO)no1)(NC(=O)CO)C(=O)O,198